Geometry (computed, gas phase, Å, at the energy minimum)

**C[C@H](N(C)C)[C@]12CCOC[C@@H]1[C@H](N)CCN2, C12H25N3O**

Rotational constants (GHz): 0.649, 0.544, 0.438

41
C[C@H](N(C)C)[C@]12CCOC[C@@H]1[C@H](N)CCN2 C12H25N3O
H 1.601 -3.120 0.682
H 0.121 -2.431 1.375
H 1.768 2.350 0.957
H -0.462 -2.731 -0.911
C 0.497 -0.793 -0.658
C -1.762 -0.141 -1.550
C 2.785 -0.902 0.113
H -0.730 1.578 3.301
H -0.125 3.271 -1.158
N 1.192 1.775 1.557
H -0.123 -0.578 2.382
H -1.895 0.603 -3.572
C 1.182 -2.259 1.218
C -0.220 1.979 1.250
H -2.506 -0.548 0.711
H 3.080 -1.668 -0.619
C -0.735 1.494 -0.110
H -0.067 -1.936 -2.437
H -1.785 1.816 -0.109
N -1.508 -0.687 0.817
H -1.802 -0.646 2.865
H 3.411 -1.025 0.996
C -0.147 2.194 -1.322
N 1.387 -1.002 0.503
H -0.259 0.163 -3.085
H 1.430 0.803 1.372
H 0.878 1.868 -1.536
H -2.722 0.308 -1.285
C 0.271 -2.105 -1.418
H 1.680 -2.195 2.185
C -1.193 0.623 -2.742
H -2.118 1.705 2.213
O -0.972 1.995 -2.460
C -0.838 -0.045 -0.324
H -1.957 -1.176 -1.828
C -1.100 1.318 2.309
H 1.208 -2.659 -1.481
C -1.114 -0.198 2.148
H 2.986 0.080 -0.314
H -0.397 3.058 1.287
H 1.060 -0.136 -1.321

**C[C@H](N(C)C)[C@]12CCOC[C@@H]1[C@@H](N)CCN2, C12H25N3O**

Rotational constants (GHz): 0.617, 0.544, 0.419

41
C[C@H](N(C)C)[C@]12CCOC[C@@H]1[C@@H](N)CCN2 C12H25N3O
N -1.869 2.431 -1.519
C -0.442 -0.391 0.677
H 1.669 -1.959 1.596
H 0.485 2.313 2.482
H -2.265 0.665 0.485
C 2.178 -0.199 -1.905
C -1.436 0.421 -0.197
H -1.223 -2.850 -0.471
H -1.495 2.754 1.132
C 2.901 0.125 0.332
H 2.883 0.583 -2.184
H -1.337 -0.815 -1.995
H 2.299 -2.492 0.032
H 3.610 -0.704 0.208
O -2.787 -1.523 -0.691
H -0.645 0.396 2.530
C 0.747 -0.999 -0.128
H 3.430 1.049 0.094
H 1.328 -0.149 -2.585
H -2.808 0.136 -1.831
H 1.397 1.839 1.067
N 0.060 0.408 1.803
C 0.412 1.805 1.520
H -2.092 -1.078 1.858
N 1.739 0.015 -0.539
H 0.326 -1.374 -1.060
H -2.709 2.630 -0.984
H 0.018 1.618 -1.244
H -0.722 -2.180 1.894
C -1.304 -1.526 1.246
C -1.972 -2.330 0.138
C 1.397 -2.197 0.569
H 2.680 -1.170 -2.047
H -2.634 -3.083 0.563
H 0.737 -3.061 0.581
C -0.554 2.556 0.606
C -0.889 1.766 -0.658
H 2.591 0.159 1.372
C -2.076 -0.441 -1.276
H -0.119 3.524 0.343
H -1.507 3.329 -1.815

**C[C@H](N(C)C)N(C)Cn1ncc(F)c1CC=O, C11H19FN4O**

Rotational constants (GHz): 0.785, 0.307, 0.270

36
C[C@H](N(C)C)N(C)Cn1ncc(F)c1CC=O C11H19FN4O
H 1.911 -0.271 -1.404
C 1.393 2.084 0.894
H 0.413 2.323 2.742
H 1.539 -0.701 0.288
C -1.074 1.924 1.294
H 0.402 0.662 2.166
C -1.246 -1.840 1.446
H 3.666 3.800 -0.745
H -0.073 0.303 -2.853
H -1.470 0.997 -1.998
C -0.403 0.803 -1.932
H -0.828 -2.223 2.376
C 1.335 0.004 -0.513
H 0.149 -3.992 1.077
H -2.203 -1.096 -2.297
N -0.100 0.013 -0.742
H 0.624 -3.700 -0.598
O -2.066 1.477 1.812
C 2.128 3.242 0.784
N 1.801 1.325 -0.158
N -0.300 -2.092 0.369
H -2.647 -0.723 -0.625
H -1.135 2.564 0.397
H -1.423 -0.774 1.557
H 0.114 1.758 -1.866
H -2.214 -2.334 1.285
C -0.591 -1.368 -0.863
H -2.452 -2.402 -1.150
C 0.323 1.702 1.849
H -0.017 -1.882 -1.651
C -0.151 -3.517 0.144
N 2.736 1.926 -0.912
C 2.950 3.110 -0.337
F 2.054 4.285 1.615
C -2.064 -1.390 -1.260
H -1.079 -4.002 -0.193

**C[C@H](N(C)[C@@]1(NCCN)NCCCO1)[P@](C)CCCO, C13H31N4O2P**

Rotational constants (GHz): 0.357, 0.278, 0.185

51
C[C@H](N(C)[C@@]1(NCCN)NCCCO1)[P@](C)CCCO C13H31N4O2P
H -3.058 2.687 -1.557
H 0.701 -0.839 -0.792
C 0.095 3.310 -0.431
N -0.375 -2.060 -3.579
H 2.395 1.430 2.629
H 1.810 -3.202 2.360
H 2.548 -1.882 4.162
O 0.209 -3.175 -0.997
H -2.258 0.515 -1.011
C 2.398 -0.981 3.568
C -0.051 -3.493 1.332
H -1.127 -2.465 -4.120
H -0.153 -2.762 -1.802
H 1.637 0.062 0.782
H 0.485 -2.425 -3.971
N -1.613 1.281 -1.127
C -1.144 3.635 -1.237
H -0.128 -0.248 -4.693
P 0.757 -1.122 2.738
C -1.456 0.996 1.696
H -1.500 4.635 -0.988
H 0.623 1.100 -2.871
H -1.402 -0.251 -3.467
H -1.070 -2.012 0.147
H 3.221 -0.893 2.855
H -1.443 0.435 2.629
C -0.731 -3.049 0.055
H -0.909 3.599 -2.301
H -1.606 -3.681 -0.131
N -0.400 0.474 0.848
H 2.419 -0.130 4.245
H 0.291 -4.519 1.184
H -0.780 -3.506 2.145
H 1.557 -0.382 -2.823
C 1.376 1.568 2.274
C 1.145 -2.620 1.718
H -0.131 3.404 0.636
O 0.578 2.008 -0.732
N 0.128 -0.196 -1.310
H -2.425 0.837 1.232
C 0.891 0.316 1.537
H 0.919 3.984 -0.661
C -0.393 -0.597 -3.688
C 0.554 0.031 -2.679
H -2.542 2.760 0.126
H 0.749 1.794 3.138
H 1.725 -2.364 0.828
C -0.338 0.917 -0.547
C -2.193 2.595 -0.900
H 1.377 2.424 1.606
H -1.362 2.060 1.945

**C[C@H](N(C)[C@@]1(NCCN)NCCCO1)[P@@](C)CCCO, C13H31N4O2P**

Rotational constants (GHz): 0.416, 0.234, 0.220

51
C[C@H](N(C)[C@@]1(NCCN)NCCCO1)[P@@](C)CCCO C13H31N4O2P
N -0.945 3.760 -0.589
O -2.683 0.128 -0.076
H 1.333 -2.094 -1.721
C 0.612 -0.998 1.097
H -0.262 4.477 -0.795
H -0.617 1.808 -0.886
H 0.553 0.286 2.854
H -2.698 1.064 -2.582
H -0.247 0.754 -2.887
H 1.950 -0.787 2.779
H -1.777 4.612 1.185
H -4.010 -0.650 -1.367
C 3.222 -2.046 0.562
H 1.617 0.432 -1.211
C 3.604 -0.588 0.265
H -2.608 -1.978 1.064
H -2.500 2.683 2.198
C 1.010 -2.900 -1.067
C -2.052 2.494 1.222
C -1.234 3.722 0.849
P 1.449 -2.618 0.689
H 3.681 -2.704 -0.182
H 3.992 0.882 -1.232
H 1.476 -3.837 -1.376
H -0.287 3.685 1.385
H -2.545 -1.631 -1.162
H -0.071 -3.024 -1.134
H 3.680 -2.320 1.514
N -1.260 1.263 1.343
H 4.652 -0.464 0.555
O 2.236 -0.071 -1.759
H -1.171 -2.702 1.793
H 4.109 -0.776 -1.812
N -0.793 -1.000 0.681
C -1.667 -1.761 1.560
H -1.560 0.773 2.173
C -1.304 0.298 0.261
H 1.074 -0.212 0.512
H -0.345 -0.824 -2.135
C -2.927 -0.610 -1.267
H -2.877 2.368 0.515
C 0.879 -0.716 2.579
H 3.046 0.098 0.907
C -0.778 0.175 -2.132
H -1.896 -1.265 2.513
H -2.422 -0.506 -3.354
C -2.262 0.072 -2.442
H 0.388 -1.447 3.221
N -0.506 0.797 -0.834
H -1.784 4.005 -1.100
C 3.526 -0.108 -1.177

**C[C@H](N(C)CN(C)CO)n1cnnn1, C7H16N6O**

Rotational constants (GHz): 1.031, 0.541, 0.438

30
C[C@H](N(C)CN(C)CO)n1cnnn1 C7H16N6O
H -2.169 0.289 -2.453
O 1.631 2.269 -0.280
H 1.944 -1.004 -0.251
C 2.162 1.413 0.691
C -2.020 -0.500 1.446
H -0.769 1.313 0.063
N 1.206 0.408 1.143
N -2.788 -1.530 1.716
H 3.072 0.916 0.312
C 1.679 -0.214 2.372
H -2.612 1.670 -1.454
N -2.534 -1.417 -0.452
N -1.855 -0.405 0.119
H 0.945 -0.938 2.721
C 0.197 -1.087 -2.070
C 0.992 -0.605 0.131
H 0.446 -1.440 0.592
H 1.213 -1.388 -2.320
H 2.638 -0.734 2.243
C -1.775 1.080 -1.821
H -0.261 -0.674 -2.963
H -1.123 1.724 -2.407
N -3.089 -2.079 0.510
H -0.369 -1.973 -1.763
H -1.573 0.179 2.150
N 0.268 -0.071 -1.022
H 1.311 1.697 -0.991
C -1.003 0.522 -0.644
H 2.432 2.030 1.545
H 1.803 0.549 3.138